## Electron affinities of radicals, computed (isolated molecules, 298.15 K, machine-learned potential, ±0.02 eV)

| radical | anion | electron affinity (eV) |
| --- | --- | --- |
| [NH]C(=O)COCC(N)=O | [NH-]C(=O)COCC(N)=O | 3.676 |
| NC(=O)[CH]OCC(N)=O | NC(=O)[CH-]OCC(N)=O | 1.937 |
| N#Cc1nc([NH])co1 | N#Cc1nc([NH-])co1 | 2.122 |
| N#C[C](N)CC(F)(F)F | N#C[C-](N)CC(F)(F)F | 1.377 |
| N#CC([NH])CC(F)(F)F | N#CC([NH-])CC(F)(F)F | 2.078 |
| [C]#CCNC[N+](=O)[O-] | [C-]#CCNC[N+](=O)[O-] | 3.405 |
| [C]#CCc1ccno1 | [C-]#CCc1ccno1 | 3.349 |